## Bond strengths, computed (gas phase, 298.15 K, machine-learned potential, ±2 kJ/mol)

### CC(C)COC(=O)CP(C)C

| bond | radicals formed | bond dissociation enthalpy (kJ/mol) |
| --- | --- | --- |
| C-P | [CH2]C(=O)OCC(C)C + C[P]C | 297.3 |
| C-P | C[P]CC(=O)OCC(C)C + methyl radical, [CH3] | 314.1 |
| C-C | isopropyl radical, C[CH]C + [CH2]OC(=O)CP(C)C | 369.6 |
| C-C | methyl radical, [CH3] + C[CH]COC(=O)CP(C)C | 375.1 |
| C-C | CC(C)CO[C]=O + [CH2]P(C)C | 375.1 |
| C-O | [CH2]C(C)C + CP(C)CC([O])=O | 375.3 |
| C-H | CC(C)COC(=O)[CH]P(C)C + hydrogen atom, [H] | 383.4 |
| C-H | [CH2]P(C)CC(=O)OCC(C)C + hydrogen atom, [H] | 408.2 |
| C-H | C[C](C)COC(=O)CP(C)C + hydrogen atom, [H] | 409.5 |
| C-H | CC(C)[CH]OC(=O)CP(C)C + hydrogen atom, [H] | 410.9 |
| C-O | CC(C)C[O] + CP(C)C[C]=O | 418.5 |
| C-H | [CH2]C(C)COC(=O)CP(C)C + hydrogen atom, [H] | 426.2 |

### O=[N+]([O-])CN=CCC1CC1

| bond | radicals formed | bond dissociation enthalpy (kJ/mol) |
| --- | --- | --- |
| C-N | O=[N+][O-] + [CH2]N=CCC1CC1 | 201.8 |
| C-N | [CH2][N+](=O)[O-] + [N]=CCC1CC1 | 308.3 |
| C-H | O=[N+]([O-])CN=C[CH]C1CC1 + hydrogen atom, [H] | 360.8 |
| C-H | O=[N+]([O-])[CH]N=CCC1CC1 + hydrogen atom, [H] | 362.2 |
| C-C | [CH2]C=NC[N+](=O)[O-] + [CH]1CC1 | 369.5 |
| C-C | [CH]=NC[N+](=O)[O-] + [CH2]C1CC1 | 376.0 |
| C-H | O=[N+]([O-])CN=[C]CC1CC1 + hydrogen atom, [H] | 412.2 |
| C-H | O=[N+]([O-])CN=CC[C]1CC1 + hydrogen atom, [H] | 447.2 |
| C-H | O=[N+]([O-])CN=CCC1[CH]C1 + hydrogen atom, [H] | 456.5 |

### COC(N)C(=O)NCC#N

| bond | radicals formed | bond dissociation enthalpy (kJ/mol) |
| --- | --- | --- |
| C-O | methoxy radical, C[O] + N#CCNC(=O)[CH]N | 321.2 |
| C-N | CO[CH]C(=O)NCC#N + amino radical, [NH2] | 336.0 |
| C-H | CO[C](N)C(=O)NCC#N + hydrogen atom, [H] | 350.6 |
| C-O | methyl radical, [CH3] + N#CCNC(=O)C(N)[O] | 351.6 |
| C-H | COC(N)C(=O)N[CH]C#N + hydrogen atom, [H] | 353.4 |
| C-C | CO[CH]N + N#CCN[C]=O | 357.4 |
| C-N | COC(N)C([NH])=O + [CH2]C#N | 368.9 |
| C-H | [CH2]OC(N)C(=O)NCC#N + hydrogen atom, [H] | 409.9 |
| C-N | COC(N)[C]=O + N#CC[NH] | 415.0 |
| N-H | COC([NH])C(=O)NCC#N + hydrogen atom, [H] | 433.6 |
| C-C | [CH2]NC(=O)C(N)OC + [C]#N | 459.2 |
| N-H | COC(N)C(=O)[N]CC#N + hydrogen atom, [H] | 466.0 |

### O=C(O)C(CO)CC1CO1

| bond | radicals formed | bond dissociation enthalpy (kJ/mol) |
| --- | --- | --- |
| C-C | O=C(O)[CH]CC1CO1 + [CH2]O | 345.7 |
| C-C | O=C(O)[CH]CO + [CH2]C1CO1 | 348.6 |
| C-H | O=C(O)[C](CO)CC1CO1 + hydrogen atom, [H] | 382.0 |
| C-C | O=[C]O + OC[CH]CC1CO1 | 386.1 |
| C-H | O=C(O)C([CH]O)CC1CO1 + hydrogen atom, [H] | 405.5 |
| C-O | [CH2]C(CC1CO1)C(=O)O + hydroxyl radical, [OH] | 405.7 |
| C-C | [CH2]C(CO)C(=O)O + [CH]1CO1 | 407.7 |
| C-H | O=C(O)C([CH]C1CO1)CO + hydrogen atom, [H] | 417.9 |
| C-H | O=C(O)C(CO)C[C]1CO1 + hydrogen atom, [H] | 435.1 |
| C-H | O=C(O)C(CO)CC1[CH]O1 + hydrogen atom, [H] | 438.3 |
| O-H | [O]CC(CC1CO1)C(=O)O + hydrogen atom, [H] | 454.5 |
| C-O | O=[C]C(CO)CC1CO1 + hydroxyl radical, [OH] | 458.9 |
| O-H | [O]C(=O)C(CO)CC1CO1 + hydrogen atom, [H] | 461.4 |

### CCC1CNC(NO)C1

| bond | radicals formed | bond dissociation enthalpy (kJ/mol) |
| --- | --- | --- |
| N-O | CCC1CNC([NH])C1 + hydroxyl radical, [OH] | 266.4 |
| C-N | CCC1C[CH]NC1 + [NH]O | 278.9 |
| O-H | CCC1CNC(N[O])C1 + hydrogen atom, [H] | 314.4 |
| N-H | CCC1CNC([N]O)C1 + hydrogen atom, [H] | 336.3 |
| C-C | ethyl radical, [CH2]C + ONC1C[CH]CN1 | 360.3 |
| C-C | methyl radical, [CH3] + [CH2]C1CNC(NO)C1 | 373.3 |
| C-H | CCC1[CH]NC(NO)C1 + hydrogen atom, [H] | 380.5 |
| C-H | CCC1CN[C](NO)C1 + hydrogen atom, [H] | 387.7 |
| N-H | CCC1C[N]C(NO)C1 + hydrogen atom, [H] | 397.5 |
| C-H | CC[C]1CNC(NO)C1 + hydrogen atom, [H] | 403.0 |
| C-H | CCC1[CH]C(NO)NC1 + hydrogen atom, [H] | 412.5 |
| C-H | C[CH]C1CNC(NO)C1 + hydrogen atom, [H] | 414.1 |
| C-H | [CH2]CC1CNC(NO)C1 + hydrogen atom, [H] | 425.8 |

### C=COC(C=Cc1ccc(N)cc1)N(C)C

| bond | radicals formed | bond dissociation enthalpy (kJ/mol) |
| --- | --- | --- |
| C-O | C=C[O] + CN(C)[CH]C=Cc1ccc(N)cc1 | 189.5 |
| C-N | C=CO[CH]C=Cc1ccc(N)cc1 + C[N]C | 265.4 |
| C-H | C=CO[C](C=Cc1ccc(N)cc1)N(C)C + hydrogen atom, [H] | 325.2 |
| C-N | C=COC(C=Cc1ccc(N)cc1)[N]C + methyl radical, [CH3] | 339.3 |
| N-H | C=COC(C=Cc1ccc([NH])cc1)N(C)C + hydrogen atom, [H] | 371.2 |
| C-H | [CH2]N(C)C(C=Cc1ccc(N)cc1)OC=C + hydrogen atom, [H] | 393.3 |
| C-C | C=CO[CH]N(C)C + [CH]=Cc1ccc(N)cc1 | 403.6 |
| C-O | vinyl radical, [CH]=C + CN(C)C([O])C=Cc1ccc(N)cc1 | 425.1 |
| C-H | C=COC(C=[C]c1ccc(N)cc1)N(C)C + hydrogen atom, [H] | 437.3 |
| C-N | C=COC(C=Cc1cc[c]cc1)N(C)C + amino radical, [NH2] | 437.4 |
| C-H | C=[C]OC(C=Cc1ccc(N)cc1)N(C)C + hydrogen atom, [H] | 452.2 |
| C-H | C=COC([C]=Cc1ccc(N)cc1)N(C)C + hydrogen atom, [H] | 459.2 |
| C-H | C=COC(C=Cc1[c]cc(N)cc1)N(C)C + hydrogen atom, [H] | 468.4 |
| C-H | [CH]=COC(C=Cc1ccc(N)cc1)N(C)C + hydrogen atom, [H] | 472.7 |
| C-H | C=COC(C=Cc1c[c]c(N)cc1)N(C)C + hydrogen atom, [H] | 472.9 |
| C-C | [CH]=CC(OC=C)N(C)C + Nc1cc[c]cc1 | 497.1 |

### O=C=C(CF)CB(O)O

| bond | radicals formed | bond dissociation enthalpy (kJ/mol) |
| --- | --- | --- |
| C-H | O=C=C([CH]B(O)O)CF + hydrogen atom, [H] | 359.0 |
| C-C | O=C=[C]CF + [CH2]B(O)O | 372.1 |
| C-C | O=C=[C]CB(O)O + [CH2]F | 384.4 |
| C-H | O=C=C([CH]F)CB(O)O + hydrogen atom, [H] | 391.4 |
| C-B | [CH2]C(=C=O)CF + O[B]O | 400.7 |
| C-F | [CH2]C(=C=O)CB(O)O + fluorine atom, [F] | 427.4 |
| O-H | [O]B(O)CC(=C=O)CF + hydrogen atom, [H] | 481.3 |
| B-O | O=C=C(CF)C[B]O + hydroxyl radical, [OH] | 627.7 |